Calculated tautomers (gas phase, 298.15 K, from a machine-learned potential, ±1.7 kJ/mol)

tautomer A	tautomer B	ΔH (A to B) (kJ/mol)	ΔG (A to B) (kJ/mol)
NC(=O)C1CCSCN1	NC(O)=C1CCSCN1	106.2	104.6
NC(=O)C1CCSCN1	N=C(O)C1CCSCN1	57.8	60.1